Calculated positions (Å), relaxed molecules. Atoms in the order of the SMILES, hydrogens last

atom x y z
C1 0.81 -0.28 -2.27
C2 -0.17 -0.58 -1.42
C3 0.02 -0.84 0.04
O4 1.38 -0.73 0.37
C5 -0.80 0.12 0.91
O6 -0.67 -0.28 2.25
C7 -0.32 1.54 0.75
O8 -0.01 2.20 1.72
H9 0.61 -0.12 -3.31
H10 1.83 -0.22 -1.93
H11 -1.20 -0.65 -1.77
H12 -0.35 -1.85 0.27
H13 1.44 -0.87 1.32
H14 -1.85 0.08 0.59
H15 -0.46 0.53 2.74
H16 -0.28 1.95 -0.26

Bonds of each atom but hydrogen, with their lengths:
C1: C2 1.33, H9 1.07, H10 1.08
C2: C1 1.33, C3 1.50, H11 1.09
C3: C2 1.50, O4 1.40, C5 1.53, H12 1.10
O4: C3 1.40, H13 0.96
C5: C3 1.53, O6 1.40, C7 1.51, H14 1.10
O6: C5 1.40, H15 0.97
C7: C5 1.51, O8 1.21, H16 1.09
O8: C7 1.21

Double bonds: C1=C2, C7=O8

C3 [C@@H]: H12, O4, C5 clockwise seen from C2
C5 [C@@H]: H14, O6, C7 clockwise seen from C3

SMILES: C=C[C@@H](O)[C@@H](O)C=O

atom x y z
C1 -1.93 1.20 2.24
C2 -0.84 0.32 1.71
O3 0.32 0.41 2.05
C4 -1.26 -0.76 0.72
N5 -0.13 -1.29 -0.04
C6 0.15 -0.54 -1.26
C7 0.59 0.90 -0.96
C8 2.04 1.17 -0.67
O9 -0.27 1.76 -0.89
C10 1.11 -1.31 -2.15
O11 1.75 -0.80 -3.03
O12 1.15 -2.62 -1.90
H13 -2.18 1.91 1.45
H14 -2.82 0.63 2.47
H15 -1.58 1.75 3.12
H16 -1.72 -1.56 1.30
H17 -2.01 -0.37 0.04
H18 0.68 -1.23 0.58
H19 -0.78 -0.46 -1.82
H20 2.44 0.39 -0.02
H21 2.14 2.14 -0.20
H22 2.59 1.14 -1.61
H23 0.56 -2.77 -1.13

Bonds of each atom but hydrogen, with their lengths:
C1: C2 1.50, H13 1.09, H14 1.08, H15 1.10
C2: C1 1.50, O3 1.21, C4 1.52
O3: C2 1.21
C4: C2 1.52, N5 1.46, H16 1.09, H17 1.08
N5: C4 1.46, C6 1.46, H18 1.02
C6: N5 1.46, C7 1.54, C10 1.52, H19 1.09
C7: C6 1.54, C8 1.50, O9 1.22
C8: C7 1.50, H20 1.09, H21 1.08, H22 1.09
O9: C7 1.22
C10: C6 1.52, O11 1.20, O12 1.33
O11: C10 1.20
O12: C10 1.33, H23 0.98

Double bonds: C2=O3, C7=O9, C10=O11

C6 [C@@H]: H19, C7, C10 clockwise seen from N5

SMILES: CC(=O)CN[C@@H](C(C)=O)C(=O)O

atom x y z
N1 -2.10 -1.07 3.20
C2 -2.74 0.11 3.33
O3 -3.73 0.26 4.02
C4 -2.23 1.31 2.59
C5 -1.18 1.56 1.80
C6 -0.10 0.66 1.33
O7 0.03 -0.53 1.54
O8 0.78 1.37 0.61
C9 1.89 0.63 0.05
C10 1.53 0.00 -1.26
C11 1.56 0.77 -2.42
C12 1.20 0.22 -3.65
C13 0.82 -1.11 -3.68
F14 0.48 -1.65 -4.86
C15 0.78 -1.90 -2.54
C16 1.14 -1.33 -1.33
H17 -2.47 -1.85 3.70
H18 -1.28 -1.16 2.62
H19 -2.88 2.15 2.79
H20 -1.07 2.57 1.42
H21 2.22 -0.11 0.78
H22 2.67 1.38 -0.07
H23 1.86 1.81 -2.37
H24 1.22 0.79 -4.56
H25 0.48 -2.93 -2.62
H26 1.10 -1.92 -0.42

Bonds of each atom but hydrogen, with their lengths:
N1: C2 1.35, H17 1.00, H18 1.01
C2: N1 1.35, O3 1.22, C4 1.50
O3: C2 1.22
C4: C2 1.50, C5 1.34, H19 1.08
C5: C4 1.34, C6 1.48, H20 1.08
C6: C5 1.48, O7 1.22, O8 1.34
O7: C6 1.22
O8: C6 1.34, C9 1.45
C9: O8 1.45, C10 1.50, H21 1.09, H22 1.09
C10: C9 1.50, C11 1.39, C16 1.39
C11: C10 1.39, C12 1.39, H23 1.08
C12: C11 1.39, C13 1.38, H24 1.07
C13: C12 1.38, F14 1.34, C15 1.39
F14: C13 1.34
C15: C13 1.39, C16 1.39, H25 1.08
C16: C10 1.39, C15 1.39, H26 1.09

Double bonds: C2=O3, C4=C5, C6=O7
Aromatic bonds: C10:C11, C10:C16, C11:C12, C12:C13, C13:C15, C15:C16

C4=C5 Z: C2 and C6 on the same side

SMILES: NC(=O)/C=C\C(=O)OCc1ccc(F)cc1